**Conformers (calculated, isolated molecules, atoms numbered as in the SMILES, hydrogens last, machine-learned potential, ±0.4 kJ/mol)**

c1cc2n[nH]nc2nc1Cn1nnc2c1[C@@H]1CCCCCN[C@H]1S2:

{"conformer": "1", "shape": "N8-C9-C10-N11 126°; C9-C10-N11-N12 112°", "relative_energy_kj_per_mol": 0.0}
{"conformer": "2", "shape": "N8-C9-C10-N11 127°; C9-C10-N11-N12 113°", "relative_energy_kj_per_mol": 0.0}
{"conformer": "3", "shape": "N8-C9-C10-N11 119°; C9-C10-N11-N12 122°", "relative_energy_kj_per_mol": 3.4}
{"conformer": "4", "shape": "N8-C9-C10-N11 117°; C9-C10-N11-N12 118°", "relative_energy_kj_per_mol": 3.4}
{"conformer": "5", "shape": "N8-C9-C10-N11 116°; C9-C10-N11-N12 127°", "relative_energy_kj_per_mol": 3.6}

C=CCCSC(=O)CCC(=O)O:

{"conformer": "1", "shape": "C1-C2-C3-C4 113°; C2-C3-C4-S5 -64°; C3-C4-S5-C6 92°; C4-S5-C6-O7 6°; S5-C6-C8-C9 177°", "relative_energy_kj_per_mol": 0.0}
{"conformer": "2", "shape": "C1-C2-C3-C4 -116°; C2-C3-C4-S5 -178°; C3-C4-S5-C6 79°; C4-S5-C6-O7 2°; S5-C6-C8-C9 -167°", "relative_energy_kj_per_mol": 0.2}
{"conformer": "3", "shape": "C1-C2-C3-C4 119°; C2-C3-C4-S5 65°; C3-C4-S5-C6 81°; C4-S5-C6-O7 1°; S5-C6-C8-C9 -168°", "relative_energy_kj_per_mol": 1.6}
{"conformer": "4", "shape": "C1-C2-C3-C4 -114°; C2-C3-C4-S5 -177°; C3-C4-S5-C6 -79°; C4-S5-C6-O7 -1°; S5-C6-C8-C9 179°", "relative_energy_kj_per_mol": 4.2}
{"conformer": "5", "shape": "C1-C2-C3-C4 123°; C2-C3-C4-S5 -64°; C3-C4-S5-C6 -174°; C4-S5-C6-O7 0°; S5-C6-C8-C9 -171°", "relative_energy_kj_per_mol": 5.5}